Vibrations (computed, gas phase, harmonic)

CSc1cncc2c1C[C@@H]2N(C)[C@@]1(C#C[C@H]2CCCS2)CCCS1, C19H24N2S3:

Harmonic vibrations (cm^-1): 13, 20, 25, 35, 42, 51, 66, 69, 86, 104, 122, 156, 164, 174, 186, 213, 220, 237, 253, 263, 282, 285, 297, 316, 366, 395, 415, 428, 444, 465, 485, 497, 511, 513, 527, 535, 570, 607, 621, 650, 683, 700, 706, 714, 732, 747, 774, 812, 861, 868, 884, 888, 891, 907, 920, 936, 940, 951, 975, 982, 989, 991, 1010, 1018, 1042, 1050, 1054, 1061, 1096, 1109, 1117, 1128, 1137, 1149, 1158, 1187, 1190, 1195, 1208, 1217, 1223, 1224, 1234, 1270, 1273, 1279, 1287, 1294, 1298, 1304, 1318, 1340, 1355, 1359, 1367, 1375, 1392, 1443, 1454, 1465, 1476, 1478, 1484, 1488, 1489, 1490, 1496, 1501, 1505, 1507, 1521, 1610, 1623, 2289, 2994, 3045, 3047, 3048, 3051, 3052, 3059, 3062, 3067, 3068, 3096, 3098, 3100, 3102, 3112, 3114, 3128, 3129, 3129, 3137, 3139, 3150, 3184, 3188
Zero-point energy: 1038 kJ/mol
Entropy at 298.15 K (vibrations below 60 cm^-1 counted as 60): 696.8 J/(mol K)
Rotational constants (GHz): 0.211, 0.136, 0.089

CSc1cncc2c1C[C@@H]2N(C)[C@]1(C#C[C@@H]2CCCS2)CCCS1, C19H24N2S3:

Harmonic vibrations (cm^-1): 15, 21, 30, 37, 45, 50, 62, 67, 87, 97, 118, 149, 156, 170, 175, 201, 209, 230, 244, 265, 268, 278, 306, 364, 365, 397, 406, 428, 459, 468, 490, 495, 508, 517, 530, 535, 554, 603, 634, 662, 684, 700, 701, 713, 734, 740, 768, 826, 856, 863, 880, 890, 899, 914, 920, 924, 944, 963, 968, 968, 991, 992, 1002, 1026, 1042, 1043, 1058, 1061, 1095, 1110, 1117, 1123, 1147, 1150, 1155, 1179, 1190, 1192, 1207, 1224, 1225, 1227, 1232, 1263, 1271, 1276, 1285, 1298, 1298, 1299, 1318, 1342, 1354, 1356, 1371, 1374, 1383, 1436, 1453, 1460, 1473, 1474, 1485, 1487, 1488, 1489, 1490, 1504, 1506, 1515, 1525, 1614, 1620, 2292, 2989, 3049, 3051, 3051, 3058, 3061, 3064, 3064, 3067, 3071, 3094, 3096, 3102, 3112, 3113, 3125, 3126, 3129, 3133, 3137, 3146, 3150, 3160, 3184
Zero-point energy: 1038 kJ/mol
Entropy at 298.15 K (vibrations below 60 cm^-1 counted as 60): 698.9 J/(mol K)
Rotational constants (GHz): 0.196, 0.173, 0.102

CSC[C@@H](F)c1ccc(N)cc1, C9H12FNS:

Harmonic vibrations (cm^-1): 48, 51, 84, 129, 156, 180, 194, 258, 272, 286, 332, 384, 413, 429, 444, 542, 572, 620, 649, 718, 736, 751, 800, 831, 842, 847, 911, 954, 974, 979, 1009, 1022, 1036, 1076, 1093, 1144, 1184, 1197, 1242, 1265, 1308, 1327, 1351, 1357, 1361, 1402, 1463, 1474, 1475, 1492, 1563, 1635, 1658, 1676, 3045, 3054, 3073, 3119, 3136, 3150, 3172, 3172, 3189, 3191, 3569, 3672
Zero-point energy: 513 kJ/mol
Entropy at 298.15 K (vibrations below 60 cm^-1 counted as 60): 460.3 J/(mol K)
Rotational constants (GHz): 1.243, 0.542, 0.443

ONCCc1csnc1/C=N/c1nnon1, C7H8N6O2S:

Harmonic vibrations (cm^-1): 23, 33, 56, 66, 75, 113, 146, 181, 192, 257, 278, 300, 324, 339, 406, 432, 494, 511, 552, 592, 656, 660, 677, 696, 767, 783, 804, 828, 851, 882, 887, 930, 945, 950, 1023, 1045, 1048, 1082, 1092, 1127, 1153, 1213, 1247, 1289, 1294, 1338, 1368, 1379, 1397, 1419, 1449, 1472, 1485, 1490, 1503, 1554, 1584, 1669, 3018, 3062, 3074, 3103, 3112, 3257, 3481, 3837
Zero-point energy: 445 kJ/mol
Entropy at 298.15 K (vibrations below 60 cm^-1 counted as 60): 515.2 J/(mol K)
Rotational constants (GHz): 0.690, 0.245, 0.187